Reaction enthalpies from bond strengths (computed, gas phase, 298.15 K, bond dissociation enthalpies in kJ/mol, ±3 kJ/mol)

CSc1cc(C(C)(C)C)c(C(F)(F)F)o1 + chlorine, ClCl → hydrogen chloride, Cl + CC(C)(C)c1cc(SCCl)oc1C(F)(F)F
Broken: H-C in CSc1cc(C(C)(C)C)c(C(F)(F)F)o1 401.9, Cl-Cl in chlorine, ClCl 242.0
Formed: H-Cl in hydrogen chloride, Cl 431.1, C-Cl in CC(C)(C)c1cc(SCCl)oc1C(F)(F)F 323.9
ΔH = 643.9 - 755.0 = -111.1 kJ/mol